Enthalpies of homolysis of COc1cnc(CN)nc1 (computed, isolated molecules, 298.15 K, from a machine-learned potential, ±2 kJ/mol)

bond  radicals formed                            enthalpy of homolysis (kJ/mol)
C-H   COc1[c]nc(CN)nc1 + hydrogen atom ([H])     438
C-O   methoxy radical (C[O]) + NCc1nc[c]cn1      426
N-H   COc1cnc(C[NH])nc1 + hydrogen atom ([H])    418
C-H   [CH2]Oc1cnc(CN)nc1 + hydrogen atom ([H])   411
C-C   COc1cn[c]nc1 + [CH2]N                      399
C-H   COc1cnc([CH]N)nc1 + hydrogen atom ([H])    323
C-N   [CH2]c1ncc(OC)cn1 + amino radical ([NH2])  315
C-O   methyl radical ([CH3]) + NCc1ncc([O])cn1   277